**Computed molecules in contact (isolated molecules, best geometry found, against the relaxed molecules far apart, machine-learned potential, ±0.1 kcal/mol)**

| pair | energy gained on contact (kcal/mol) |
| --- | --- |
| OC(Cl)Cl with c1cc[nH]c1 | 7.9 |
| C=C=CCCC with COC=O | 3.4 |
| Br[C@@H]1CCN1 with CBr | 4.1 |
| c1ccccc1 with C1CCOC1 | 3.1 |
| CBNC(C)=O with FC(F)F | 6.3 |
| CN(C)C with CC(C)C | 2.7 |
| C=C[C@@H](S)C=O with Cl | 4.5 |
| C[SiH2]C#N with C#C | 3.2 |